Calculated positions (Å) and forces (eV/Å, ±0.009), a distorted molecule. Atoms in the order of the SMILES, hydrogens last

## C=C[C@H](N)N/C=C\C

Energy above the relaxed shape: 0.938 eV

atom	x (Å)	y (Å)	z (Å)	Fx (eV/Å)	Fy (eV/Å)	Fz (eV/Å)
C1	-2.194	-1.957	-0.245	0.448	-2.988	0.335
C2	-0.908	-2.332	-0.237	-0.319	1.878	-0.599
C3	0.263	-1.374	-0.469	-0.858	0.085	-0.099
N4	1.325	-1.755	0.482	3.733	2.433	-5.122
N5	-0.256	0.035	-0.456	0.502	-0.455	1.241
C6	0.727	0.942	-0.846	-0.550	2.130	1.087
C7	0.943	2.181	-0.328	-0.090	0.613	0.678
C8	0.192	2.751	0.936	0.273	-0.476	-2.502
H9	-2.985	-2.708	-0.101	0.520	0.320	0.016
H10	-2.519	-1.027	-0.509	-0.553	2.478	-0.383
H11	-0.672	-3.345	-0.119	0.492	-1.232	0.373
H12	0.661	-1.451	-1.509	-0.176	-0.351	0.809
H13	2.192	-1.007	0.310	-2.893	-2.533	0.816
H14	1.013	-1.626	1.360	-1.206	0.611	3.774
H15	-0.662	0.328	0.455	0.318	-0.653	-0.870
H16	1.238	0.678	-1.719	0.793	-0.500	-1.175
H17	1.652	2.895	-0.827	-0.750	-1.064	0.433
H18	-0.101	1.914	1.542	-0.047	-0.107	0.671
H19	-0.727	3.251	0.582	0.343	-0.086	0.309
H20	0.812	3.471	1.457	0.021	-0.103	0.208

Bond to hydrogen, length, relaxed length, force on H away from its neighbour:
C1–H9 1.100 1.081 -0.590
C1–H10 1.020 1.081 2.535
C2–H11 1.047 1.083 1.345
C3–H12 1.116 1.093 -0.792
N4–H13 1.158 1.013 -3.924
N4–H14 0.941 1.013 4.006
N5–H15 1.040 1.010 -1.071
C6–H16 1.045 1.084 1.495
C7–H17 1.123 1.080 -1.342
C8–H18 1.074 1.091 0.475
C8–H19 1.104 1.092 -0.423
C8–H20 1.084 1.088 0.044